Proton affinities (calculated, isolated molecules, 298.15 K, machine-learned potential, ±0.02 eV)

C#CC1CCCC(OC)C1:

ion formed	atom	proton affinity (eV)
C#CC1CCCC([OH+]C)C1	O	9.003

C#CC1CCCC(OP(=O)(OC)OC)C1:

ion formed	atom	proton affinity (eV)
C#CC1CCCC(OP(=[OH+])(OC)OC)C1	O	9.328
C#CC1CCCC([OH+]P(=O)(OC)OC)C1	O	8.637
C#CC1CCCC(OP(=O)(OC)[OH+]C)C1	O	8.080

C#CC1CCCC(P(=O)(OC)OC)C1:

ion formed	atom	proton affinity (eV)
C#CC1CCCC(P(=[OH+])(OC)OC)C1	O	9.394
C#CC1CCCC(P(=O)(OC)[OH+]C)C1	O	8.211

C#CC1CCCC(P(C)(C)=O)C1:

ion formed	atom	proton affinity (eV)
C#CC1CCCC(P(C)(C)=[OH+])C1	O	9.736